Conformers (calculated, isolated molecules, atoms numbered as in the SMILES, hydrogens last, ±0.1 kcal/mol)

**CC(=O)[C@H](CC(F)F)C(=O)O**

| conformer | shape | energy above the lowest (kcal/mol) |
| --- | --- | --- |
| 1 | C1-C2-C4-C5 -134°; C2-C4-C5-C6 80°; C4-C5-C6-F7 64°; C2-C4-C9-O10 124°; C4-C9-O11-H19 179° | 0.00 |
| 2 | C1-C2-C4-C5 -140°; C2-C4-C5-C6 173°; C4-C5-C6-F7 -174°; C2-C4-C9-O10 117°; C4-C9-O11-H19 179° | 0.41 |
| 3 | C1-C2-C4-C5 -38°; C2-C4-C5-C6 -74°; C4-C5-C6-F7 54°; C2-C4-C9-O10 161°; C4-C9-O11-H19 11°; hydrogen bond O11-H···O3 1.68 Å | 0.87 |
| 4 | C1-C2-C4-C5 -133°; C2-C4-C5-C6 81°; C4-C5-C6-F7 -55°; C2-C4-C9-O10 127°; C4-C9-O11-H19 179° | 1.42 |
| 5 | C1-C2-C4-C5 -148°; C2-C4-C5-C6 83°; C4-C5-C6-F7 -51°; C2-C4-C9-O10 -14°; C4-C9-O11-H19 178° | 1.52 |

**O=C([C@H]1CC[C@H]2CCOCS[C@H]2C1)[C@]12NCN[C@@H]1COCO2**

| conformer | shape | energy above the lowest (kcal/mol) |
| --- | --- | --- |
| 1 | O1-C2-C3-C4 16°; O1-C2-C14-N15 124° | 0.00 |
| 2 | O1-C2-C3-C4 -59°; O1-C2-C14-N15 108° | 0.32 |
| 3 | O1-C2-C3-C4 -127°; O1-C2-C14-N15 90°; hydrogen bond N17-H···O1 2.21 Å | 0.75 |
| 4 | O1-C2-C3-C4 -67°; O1-C2-C14-N15 107°; hydrogen bond N17-H···O1 2.29 Å | 3.40 |

**O=C([C@H]1CC[C@H]2CCOCS[C@@H]2C1)[C@]12NCN[C@@H]1COCO2**

| conformer | shape | energy above the lowest (kcal/mol) |
| --- | --- | --- |
| 1 | O1-C2-C3-C4 -59°; O1-C2-C14-N15 105°; hydrogen bond N17-H···O1 2.30 Å | 0.00 |
| 2 | O1-C2-C3-C4 -64°; O1-C2-C14-N15 107° | 1.65 |
| 3 | O1-C2-C3-C4 -113°; O1-C2-C14-N15 76°; hydrogen bond N17-H···O1 2.20 Å | 2.97 |
| 4 | O1-C2-C3-C4 -107°; O1-C2-C14-N15 75°; hydrogen bond N17-H···O1 2.21 Å | 3.40 |

**O=C([C@H]1CC[C@H]2CCOCS[C@@H]2C1)[C@@]12NCN[C@H]1COCO2**

| conformer | shape | energy above the lowest (kcal/mol) |
| --- | --- | --- |
| 1 | O1-C2-C3-C4 1°; O1-C2-C14-N15 -84°; hydrogen bond N17-H···O1 2.22 Å | 0.00 |
| 2 | O1-C2-C3-C4 -82°; O1-C2-C14-N15 -93°; hydrogen bond N17-H···O1 2.24 Å | 0.84 |
| 3 | O1-C2-C3-C4 -131°; O1-C2-C14-N15 -133°; C2 on C3 axial; C7 on C6 equatorial; S11 on C12 equatorial; C2 on C14 axial; N15 on C14 equatorial; N17 on C18 equatorial | 1.64 |
| 4 | O1-C2-C3-C4 -75°; O1-C2-C14-N15 -94° | 3.61 |
| 5 | O1-C2-C3-C4 -58°; O1-C2-C14-N15 -111°; C2 on C3 axial; C7 on C6 equatorial; S11 on C12 equatorial; C2 on C14 axial; N15 on C14 equatorial; N17 on C18 equatorial | 3.69 |

**Cc1cccc(Oc2ccccc2C(F)F)c1**

| conformer | shape | energy above the lowest (kcal/mol) |
| --- | --- | --- |
| 1 | C5-C6-O7-C8 143°; C6-O7-C8-C9 -47°; C12-C13-C14-F15 -15° | 0.00 |
| 2 | C5-C6-O7-C8 -41°; C6-O7-C8-C9 -45°; C12-C13-C14-F15 -14° | 0.03 |
| 3 | C5-C6-O7-C8 -125°; C6-O7-C8-C9 21°; C12-C13-C14-F15 -20° | 0.13 |
| 4 | C5-C6-O7-C8 -21°; C6-O7-C8-C9 -68°; C12-C13-C14-F15 33° | 0.38 |
| 5 | C5-C6-O7-C8 -178°; C6-O7-C8-C9 -99°; C12-C13-C14-F15 -51° | 0.45 |

**CN(C)c1cccc(/C=C/Cl)c1**

| conformer | shape | energy above the lowest (kcal/mol) |
| --- | --- | --- |
| 1 | C1-N2-C4-C5 19°; C7-C8-C9-C10 -15° | 0.00 |
| 2 | C1-N2-C4-C5 164°; C7-C8-C9-C10 161° | 0.04 |